Enthalpies of homolysis of CBCP(C)C, calculated (isolated molecules, 298.15 K, ±0.018 eV)

bond: radicals formed | enthalpy of homolysis (eV)
- C-P: [CH2]BC + C[P]C | 2.923
- C-P: CBC[P]C + methyl radical, [CH3] | 3.091
- C-H: CB[CH]P(C)C + hydrogen atom, [H] | 3.670
- C-H: [CH2]BCP(C)C + hydrogen atom, [H] | 4.134
- C-H: [CH2]P(C)CBC + hydrogen atom, [H] | 4.222
- C-B: [BH]C + [CH2]P(C)C | 4.317
- B-H: C[B]CP(C)C + hydrogen atom, [H] | 4.488
- C-B: methyl radical, [CH3] + [BH]CP(C)C | 4.543